# Calculated bond dissociation enthalpy by substituent (isolated molecules, 298.15 K, machine-learned potential, ±2 kJ/mol)

substituent	molecule	product	bond dissociation enthalpy (kJ/mol)
methoxy	COc1coc(O)n1	COc1[c]oc(O)n1 + [H]	495.1
methylthio	CSc1coc(O)n1	CSc1[c]oc(O)n1 + [H]	503.7
dimethylamino	CN(C)c1coc(O)n1	CN(C)c1[c]oc(O)n1 + [H]	463.9
cyano	N#Cc1coc(O)n1	N#Cc1[c]oc(O)n1 + [H]	516.6
methoxycarbonyl	COC(=O)c1coc(O)n1	COC(=O)c1[c]oc(O)n1 + [H]	515.3
chloro	Oc1nc(Cl)co1	Oc1nc(Cl)[c]o1 + [H]	518.5
hydroxymethyl	OCc1coc(O)n1	OCc1[c]oc(O)n1 + [H]	512.8
H	Oc1ncco1	Oc1nc[c]o1 + [H]	511.2
methylsulfonyl	CS(=O)(=O)c1coc(O)n1	CS(=O)(=O)c1[c]oc(O)n1 + [H]	520.6
vinyl	C=Cc1coc(O)n1	C=Cc1[c]oc(O)n1 + [H]	510.7
amino	Nc1coc(O)n1	Nc1[c]oc(O)n1 + [H]	475.7
isopropyl	CC(C)c1coc(O)n1	CC(C)c1[c]oc(O)n1 + [H]	511.3

substituent	molecule	product	bond dissociation enthalpy (kJ/mol)
amino	NC1CN(C(F)(F)F)CCO1	NC1[CH]N(C(F)(F)F)CCO1 + [H]	412.6
methyl	CC1CN(C(F)(F)F)CCO1	CC1[CH]N(C(F)(F)F)CCO1 + [H]	403.7
hydroxy	OC1CN(C(F)(F)F)CCO1	OC1[CH]N(C(F)(F)F)CCO1 + [H]	407.9
hydroxymethyl	OCC1CN(C(F)(F)F)CCO1	OCC1[CH]N(C(F)(F)F)CCO1 + [H]	402.4
cyano	N#CC1CN(C(F)(F)F)CCO1	N#CC1[CH]N(C(F)(F)F)CCO1 + [H]	400.7
acetyl	CC(=O)C1CN(C(F)(F)F)CCO1	CC(=O)C1[CH]N(C(F)(F)F)CCO1 + [H]	402.8
aminomethyl	NCC1CN(C(F)(F)F)CCO1	NCC1[CH]N(C(F)(F)F)CCO1 + [H]	402.6
vinyl	C=CC1CN(C(F)(F)F)CCO1	C=CC1[CH]N(C(F)(F)F)CCO1 + [H]	404.9
tert-butyl	CC(C)(C)C1CN(C(F)(F)F)CCO1	CC(C)(C)C1[CH]N(C(F)(F)F)CCO1 + [H]	390.8
cyclopropyl	FC(F)(F)N1CCOC(C2CC2)C1	FC(F)(F)N1[CH]C(C2CC2)OCC1 + [H]	403.5
mercapto	FC(F)(F)N1CCOC(S)C1	FC(F)(F)N1[CH]C(S)OCC1 + [H]	397.9
dimethylamino	CN(C)C1CN(C(F)(F)F)CCO1	CN(C)C1[CH]N(C(F)(F)F)CCO1 + [H]	398.0